# Conformers (calculated, isolated molecules, atoms numbered as in the SMILES, hydrogens last, from a machine-learned potential, ±0.4 kJ/mol)

## NC[C@H](F)CCCl

| conformer | shape | relative energy (kJ/mol) |
| --- | --- | --- |
| 1 | H8-N1-C2-C3 -66°; N1-C2-C3-F4 64°; C2-C3-C5-C6 -180°; C3-C5-C6-Cl7 67° | 0.0 |
| 2 | H8-N1-C2-C3 179°; N1-C2-C3-F4 -63°; C2-C3-C5-C6 178°; C3-C5-C6-Cl7 179° | 2.9 |
| 3 | H8-N1-C2-C3 -168°; N1-C2-C3-F4 -173°; C2-C3-C5-C6 -179°; C3-C5-C6-Cl7 66° | 3.9 |
| 4 | H8-N1-C2-C3 -65°; N1-C2-C3-F4 64°; C2-C3-C5-C6 180°; C3-C5-C6-Cl7 179° | 4.7 |
| 5 | H8-N1-C2-C3 -86°; N1-C2-C3-F4 -178°; C2-C3-C5-C6 61°; C3-C5-C6-Cl7 -84° | 5.8 |

## NC[C@H](F)CCl

| conformer | shape | relative energy (kJ/mol) |
| --- | --- | --- |
| 1 | H7-N1-C2-C3 66°; N1-C2-C3-F4 -63°; C2-C3-C5-Cl6 -69° | 0.0 |
| 2 | H7-N1-C2-C3 70°; N1-C2-C3-F4 63°; C2-C3-C5-Cl6 -63° | 0.2 |
| 3 | H7-N1-C2-C3 -86°; N1-C2-C3-F4 177°; C2-C3-C5-Cl6 51° | 1.0 |
| 4 | H7-N1-C2-C3 -66°; N1-C2-C3-F4 65°; C2-C3-C5-Cl6 -173° | 1.6 |
| 5 | H7-N1-C2-C3 -62°; N1-C2-C3-F4 -57°; C2-C3-C5-Cl6 -174° | 3.5 |

## NC[C@H](F)Cc1ccco1

| conformer | shape | relative energy (kJ/mol) |
| --- | --- | --- |
| 1 | H11-N1-C2-C3 53°; N1-C2-C3-F4 -59°; C2-C3-C5-C6 -65°; C3-C5-C6-C7 117° | 0.0 |
| 2 | H11-N1-C2-C3 -52°; N1-C2-C3-F4 64°; C2-C3-C5-C6 -58°; C3-C5-C6-C7 117° | 0.5 |
| 3 | H11-N1-C2-C3 -65°; N1-C2-C3-F4 63°; C2-C3-C5-C6 -177°; C3-C5-C6-C7 -114° | 2.0 |
| 4 | H11-N1-C2-C3 -63°; N1-C2-C3-F4 -58°; C2-C3-C5-C6 -177°; C3-C5-C6-C7 -111° | 2.0 |
| 5 | H11-N1-C2-C3 55°; N1-C2-C3-F4 -179°; C2-C3-C5-C6 49°; C3-C5-C6-C7 87° | 3.5 |

## NC[C@H](F)c1ccccc1

| conformer | shape | relative energy (kJ/mol) |
| --- | --- | --- |
| 1 | H11-N1-C2-C3 60°; N1-C2-C3-F4 62°; C2-C3-C5-C6 -74° | 0.0 |
| 2 | H11-N1-C2-C3 55°; N1-C2-C3-F4 -58°; C2-C3-C5-C6 -91° | 1.0 |
| 3 | H11-N1-C2-C3 -73°; N1-C2-C3-F4 -176°; C2-C3-C5-C6 84° | 2.2 |
| 4 | H11-N1-C2-C3 62°; N1-C2-C3-F4 -177°; C2-C3-C5-C6 -97° | 3.9 |
| 5 | H11-N1-C2-C3 -68°; N1-C2-C3-F4 61°; C2-C3-C5-C6 103° | 7.6 |

## NCC[C@H](F)Br

| conformer | shape | relative energy (kJ/mol) |
| --- | --- | --- |
| 1 | H7-N1-C2-C3 74°; N1-C2-C3-C4 60°; C2-C3-C4-F5 -171° | 0.0 |
| 2 | H7-N1-C2-C3 169°; N1-C2-C3-C4 -64°; C2-C3-C4-F5 -65° | 0.1 |
| 3 | H7-N1-C2-C3 84°; N1-C2-C3-C4 -56°; C2-C3-C4-F5 -57° | 3.7 |
| 4 | H7-N1-C2-C3 69°; N1-C2-C3-C4 -179°; C2-C3-C4-F5 -62° | 6.0 |
| 5 | H7-N1-C2-C3 -61°; N1-C2-C3-C4 -180°; C2-C3-C4-F5 -62° | 6.1 |

## NCC[C@H](F)C(F)(F)F

| conformer | shape | relative energy (kJ/mol) |
| --- | --- | --- |
| 1 | H10-N1-C2-C3 -74°; N1-C2-C3-C4 -64°; C2-C3-C4-F5 -68°; C3-C4-C6-F7 -64° | 0.0 |
| 2 | H10-N1-C2-C3 87°; N1-C2-C3-C4 -56°; C2-C3-C4-F5 -57°; C3-C4-C6-F7 57° | 4.1 |
| 3 | H10-N1-C2-C3 69°; N1-C2-C3-C4 -180°; C2-C3-C4-F5 -63°; C3-C4-C6-F7 -62° | 6.5 |
| 4 | H10-N1-C2-C3 -53°; N1-C2-C3-C4 -64°; C2-C3-C4-F5 -62°; C3-C4-C6-F7 -64° | 6.8 |
| 5 | H10-N1-C2-C3 57°; N1-C2-C3-C4 -179°; C2-C3-C4-F5 -63°; C3-C4-C6-F7 58° | 7.0 |